# Bond lengths and angles (computed, gas phase, atoms numbered as in the SMILES, hydrogens last)

## CN(C)[C@H](O)C[S@](C)=O

bond,length (Å)
C1-N2,1.458
N2-C3,1.458
N2-C4,1.437
C4-O5,1.416
C4-C6,1.528
C6-S7,1.812
S7-C8,1.794
S7=O9,1.494

angle,value (degrees)
C1-N2-C3,110.1
C1-N2-C4,110.9
C3-N2-C4,113.7
N2-C4-O5,111.2
N2-C4-C6,111.0
O5-C4-C6,109.8
C4-C6-S7,112.1
C6-S7-C8,98.1
C6-S7-O9,106.6
C8-S7-O9,106.2

## CN(C)[C@H](O)C[S@@](C)=O

bond,length (Å)
C1-N2,1.458
N2-C3,1.458
N2-C4,1.436
C4-O5,1.416
C4-C6,1.529
C6-S7,1.803
S7-C8,1.791
S7=O9,1.493

angle,value (degrees)
C1-N2-C3,110.1
C1-N2-C4,111.0
C3-N2-C4,113.6
N2-C4-O5,111.0
N2-C4-C6,111.2
O5-C4-C6,110.2
C4-C6-S7,108.6
C6-S7-C8,96.8
C6-S7-O9,106.0
C8-S7-O9,106.6

## CN(C)[C@H](O)Cc1ccc([N+](=O)[O-])cc1

bond,length (Å)
C1-N2,1.450
N2-C3,1.454
N2-C4,1.449
C4-O5,1.410
C4-C6,1.531
C6-C7,1.502
C7:C8,1.397
C8:C9,1.387
C9:C10,1.387
C10-N11,1.467
N11=O12,1.222
N11-O13,1.223
C10:C14,1.385
C14:C15,1.388
C15:C7,1.395

angle,value (degrees)
C1-N2-C3,111.3
C1-N2-C4,112.7
C3-N2-C4,113.9
N2-C4-O5,109.7
N2-C4-C6,115.8
O5-C4-C6,106.2
C4-C6-C7,112.0
C6-C7-C8,120.8
C6-C7-C15,120.3
C8-C7-C15,118.9
C7-C8-C9,120.9
C8-C9-C10,118.6
C9-C10-N11,119.0
C9-C10-C14,122.2